Fish of single atoms of Cl and Na, Na7Cl7, calculated

Start (Å):
Na (5.04, 1.31, -0.06); Cl (2.80, 2.28, -0.11); Na (0.40, 3.48, -0.03); Cl (-1.64, 2.23, 0.06); Na (-3.71, 0.52, -0.06); Cl (-5.58, -1.14, 0.02); Na (-7.26, -2.53, 0.04); Cl (-7.30, -0.03, -0.01); Na (-7.27, 2.55, 0.11); Cl (-5.49, 1.08, 0.13); Na (-1.44, -2.23, -0.03); Cl (0.44, -3.36, 0.01); Na (2.70, -2.36, 0.06); Cl (5.14, -1.09, 0.06)

Relaxed: Na7Cl7
Energy released: 359 kcal/mol, ±2%

Relaxed positions (Å):
Na 4.99 -0.17 0.00
Cl 3.74 2.00 -0.02
Na 1.24 2.09 0.04
Cl -1.15 1.29 0.10
Na -3.74 1.77 0.12
Cl -4.33 -0.81 -0.00
Na -6.84 -1.16 -0.05
Cl -8.89 0.26 -0.01
Na -7.93 2.58 0.09
Cl -5.61 3.49 0.17
Na -1.75 -1.29 -0.03
Cl -0.06 -3.17 -0.15
Na 2.40 -3.52 -0.08
Cl 4.76 -2.66 0.01

Ladder of single atoms of C, H, N and O, C5H4N4O4

Start (Å):
C 0.07 -0.01 -0.02
N -0.01 1.15 -0.15
O -0.10 2.27 -0.04
H 0.01 3.52 -0.08
C 0.05 4.71 0.03
N 0.00 5.88 0.02
O 0.05 7.14 0.01
H 2.51 -0.03 0.07
C 2.43 1.12 -0.00
N 2.51 2.38 0.05
O 2.49 3.58 0.09
H 2.50 4.72 0.01
C 2.38 5.98 0.08
N 2.52 6.99 -0.17
O 1.28 1.35 0.00
H 1.25 3.66 -0.02
C 1.24 5.95 -0.06

Relaxed: C3H2N2O, CH2NO2 and CNO
Energy released: 782 kcal/mol, ±2%

Relaxed positions (Å):
C (-4.00, 2.05, 0.06); N (-2.92, 2.36, 0.51); O (-1.84, 2.68, 0.96); H (1.45, 3.30, -0.22); C (0.88, 4.13, -0.62); N (-0.25, 4.42, -1.17); O (-1.36, 4.07, -1.57); H (3.79, 0.53, -0.20); C (3.93, 1.32, 0.54); N (5.05, 1.14, 1.35); O (5.14, 2.15, 2.21); H (1.94, 7.18, -0.83); C (0.96, 6.82, -1.17); N (0.15, 7.71, -1.71); O (3.18, 2.28, 0.65); H (4.37, 2.74, 2.02); C (0.69, 5.50, -0.99)

Heated to 2200 K, 1.5 ps at each temperature: C2HNO, CHNO2, CNO, CHN and H

Snake of single atoms of Cl, Na and O, Na5Cl3O3

Start (Å):
O (0.01, 0.00, -0.02); Na (2.83, 2.71, 0.05); Cl (4.35, 1.53, -0.09); O (5.48, -0.29, -0.04); Cl (6.69, -2.01, -0.04); Na (8.47, -2.82, -0.05); O (9.83, -1.13, -0.06); Na (11.02, 0.59, 0.09); Cl (12.18, 2.15, -0.01); Na (14.04, 2.50, -0.02); Na (15.46, 1.04, -0.00)

Relaxed: Na5Cl3O3
Energy released: 1598 kJ/mol, ±2%

Spring of single atoms of H, H24

Start (Å):
H 1.25 0.93 0.29
H 0.50 1.53 0.47
H -0.53 1.45 0.56
H -1.41 0.96 0.72
H -1.62 -0.11 0.96
H -1.20 -1.12 1.16
H -0.27 -1.50 1.41
H 0.56 -1.42 1.69
H 1.39 -0.68 1.86
H 1.54 0.30 2.23
H 0.99 1.16 2.25
H 0.13 1.55 2.45
H -0.88 1.34 2.74
H -1.45 0.58 2.89
H -1.37 -0.40 3.24
H -1.06 -1.24 3.31
H -0.07 -1.53 3.40
H 0.94 -1.19 3.76
H 1.47 -0.30 3.99
H 1.44 0.53 4.08
H 0.85 1.30 4.40
H -0.05 1.64 4.63
H -1.02 1.11 4.83
H -1.56 0.45 5.05

Relaxed: 12 H2 (hydrogen)
Energy released: 304 kcal/mol, ±2%

Spring of single atoms of H, O and S, H8S7O9

Start (Å):
H (1.76, 1.36, 0.23); S (0.59, 2.05, 0.52); O (-0.73, 2.03, 0.77); H (-1.79, 1.25, 1.21); O (-2.14, -0.24, 1.53); S (-1.51, -1.32, 1.76); H (-0.30, -2.18, 2.07); S (0.95, -1.76, 2.26); H (1.89, -0.92, 2.62); H (2.25, 0.40, 2.78); O (1.53, 1.61, 3.19); S (0.17, 2.20, 3.47); O (-1.15, 1.76, 3.79); O (-2.06, 0.81, 4.15); H (-2.05, -0.51, 4.40); S (-1.27, -1.72, 4.71); S (-0.04, -2.20, 4.87); O (1.22, -1.83, 5.37); O (2.05, -0.65, 5.58); O (1.93, 0.61, 5.88); O (1.19, 1.83, 6.08); S (-0.10, 2.07, 6.43); H (-1.39, 1.66, 6.69); H (-2.14, 0.55, 7.00)

Relaxed: HS2O4, H2SO, HS2O, S2O, 2 H2 and O2 (oxygen)
Energy released: 4767 kJ/mol, ±2%

Heated to 2200 K, 1.5 ps at each temperature: H2S2O2, H2SO, SO2, S2O, 2 H2 (hydrogen) and 2 other small pieces

Star of single atoms of H and Li, H9Li11

Start (Å):
Li -0.42 3.56 -0.01
H -0.92 2.29 0.07
H -1.24 0.89 0.03
H -1.88 -0.41 -0.11
H -2.29 -1.97 -0.07
H -2.58 -3.27 0.04
Li -1.29 -2.96 0.02
H -0.12 -2.03 0.00
Li 1.06 -1.28 -0.00
H 2.26 -0.38 -0.01
Li 3.47 0.56 0.01
Li 4.64 1.46 0.01
Li 2.19 1.54 -0.03
H 0.81 1.73 0.05
Li -2.15 1.53 -0.02
Li -3.71 1.53 -0.04
Li -3.35 0.56 0.00
Li 1.42 -2.93 0.06
H 2.45 -3.76 0.00
Li 2.26 -2.02 -0.09

Relaxed: H7Li11 and H2 (hydrogen)
Energy released: 789 kcal/mol, ±2%

Heated to 2200 K, 1.5 ps at each temperature: 2 H2Li3, HLi2, H2, HLi, Li2 and H